Enthalpies of isomers, calculated (gas phase, 298.15 K)

C11H16O (±0.9 kJ/mol)

isomer: enthalpy above the lowest of these (kJ/mol)
C=CO[C@@H](/C=C/C(=C)C)C(=C)C: 0
C=CO[C@@H](/C=C\C(=C)C)C(=C)C: 16

C7H14OSSi (±1.9 kJ/mol)

C[S@@](=O)[C@@H]1C=C1[Si](C)(C)C: 221
C[S@@](=O)C#CC[Si](C)(C)C: 188
C=C[C@@H]([SiH3])S/C=C\CCO: 212
C[Si](C)(C)CC(=S)[C@@H]1CO1: 92
CC(=O)CC(=S)[Si](C)(C)C: 0
C[S@@](=O)C1=C[C@H]1[Si](C)(C)C: 277
C=C[C@@H](OC/C=C/[SiH3])SC: 241
C[S@@](=O)[C@H]1CCC=C[C@H]1[SiH3]: 175